**Proton affinities (calculated, gas phase, 298.15 K, ±0.02 eV)**

COCOC(=O)CSC

ion formed	atom	proton affinity (eV)
COCOC(=O)C[SH+]C	S	8.725
COCOC(=[OH+])CSC	O	8.703
C[OH+]COC(=O)CSC	O	8.510
COC[OH+]C(=O)CSC	O	7.983

COCOC(=O)Cc1ccccc1

ion formed	atom	proton affinity (eV)
COCOC(=[OH+])Cc1ccccc1	O	8.962
COC[OH+]C(=O)Cc1ccccc1	O	8.213

COOCC(=O)OCC(C)C

ion formed	atom	proton affinity (eV)
COOCC(=[OH+])OCC(C)C	O	8.985
COOCC(=O)[OH+]CC(C)C	O	8.312

COOCC(=O)OCC(N)=O

ion formed	atom	proton affinity (eV)
COOCC(=O)OCC(N)=[OH+]	O	9.195
COOCC(=[OH+])OCC(N)=O	O	8.924

COOCC(=O)OCS

ion formed	atom	proton affinity (eV)
COOCC(=[OH+])OCS	O	8.761
COOCC(=O)OC[SH2+]	S	8.119
COOCC(=O)[OH+]CS	O	8.080

COP(=O)(CC(=O)OCC(C)C)OC

ion formed	atom	proton affinity (eV)
COP(=[OH+])(CC(=O)OCC(C)C)OC	O	9.568

COP(=O)(CC(=O)OCC(F)(F)F)OC

ion formed	atom	proton affinity (eV)
COP(=[OH+])(CC(=O)OCC(F)(F)F)OC	O	9.322

COP(=O)(OC)OCC(=O)OCC(C)(C)C

ion formed	atom	proton affinity (eV)
COP(=[OH+])(OC)OCC(=O)OCC(C)(C)C	O	9.619
COP(=O)(OC)OCC(=[OH+])OCC(C)(C)C	O	8.967